**Computed proton affinities (gas phase, 298.15 K, ±0.5 kcal/mol)**

**CSc1csc(C=O)n1**

| ion formed | atom | proton affinity (kcal/mol) |
| --- | --- | --- |
| CSc1csc(C=O)[nH+]1 | N | 212.5 |
| CSc1csc(C=[OH+])n1 | O | 201.8 |
| C[SH+]c1csc(C=O)n1 | S | 193.8 |

**CSc1csc(Cl)n1**

| ion formed | atom | proton affinity (kcal/mol) |
| --- | --- | --- |
| CSc1csc(Cl)[nH+]1 | N | 213.3 |
| C[SH+]c1csc(Cl)n1 | S | 196.6 |

**CSc1csc(N)n1**

| ion formed | atom | proton affinity (kcal/mol) |
| --- | --- | --- |
| CSc1csc(N)[nH+]1 | N | 224.0 |
| C[SH+]c1csc(N)n1 | S | 204.6 |
| CSc1csc([NH3+])n1 | N | 199.1 |

**CSc1csc(SC)n1**

| ion formed | atom | proton affinity (kcal/mol) |
| --- | --- | --- |
| CSc1csc(SC)[nH+]1 | N | 222.7 |
| CSc1nc([SH+]C)cs1 | S | 201.3 |
| CSc1csc([SH+]C)n1 | S | 192.7 |

**CSc1cscn1**

| ion formed | atom | proton affinity (kcal/mol) |
| --- | --- | --- |
| CSc1csc[nH+]1 | N | 218.0 |
| C[SH+]c1cscn1 | S | 199.0 |

**CSc1nc(Br)cs1**

| ion formed | atom | proton affinity (kcal/mol) |
| --- | --- | --- |
| CSc1[nH+]c(Br)cs1 | N | 216.3 |
| C[SH+]c1nc(Br)cs1 | S | 188.5 |